Conformers of CO/C(CC(N)=O)=N\CC(=O)O, computed (isolated molecules, atoms numbered as in the SMILES, hydrogens last, machine-learned potential, ±0.1 kcal/mol)

| conformer | shape | relative energy (kcal/mol) |
| --- | --- | --- |
| 1 | C1-O2-C3-C4 4°; O2-C3-C4-C5 73°; C3-C4-C5-N6 25°; C4-C5-N6-H18 177°; C3-N8-C9-C10 -78°; hydrogen bond N6-H···O11 2.08 Å | 0.00 |
| 2 | C1-O2-C3-C4 5°; O2-C3-C4-C5 80°; C3-C4-C5-N6 61°; C4-C5-N6-H18 -8°; C3-N8-C9-C10 179°; hydrogen bond O12-H···N8 1.92 Å | 2.14 |